# Computed reaction thermochemistry (gas phase, 298.15 K, ±0.7 kcal/mol)

reaction: reaction enthalpy (kcal/mol), ΔG (kcal/mol)
FC(F)(F)C1CCCCC1Cl + ClCl -> FC(F)(F)C1CCCCC1(Cl)Cl + Cl: -24.7, -23.7
FC(F)(F)C1CCCCC1Cl + O -> OC1CCCCC1C(F)(F)F + Cl: 3.1, 3.5
FC(F)(F)C1CCCCC1Cl -> FC(F)(F)C1=CCCCC1 + Cl: 13.7, 2.1
FC(F)(F)C1CCCCC1Cl + C -> CC1CCCCC1Cl + FC(F)F: 5.9, 3.9